**Geometry and vibrations (computed, isolated molecules, Å, at the energy minimum)**

**C[C@H](c1ccccc1)[C@H]1CC[C@@H](C(=O)Oc2cc(F)cnn2)C1, C18H19FN2O2**

Harmonic vibrations (cm^-1): 7, 9, 26, 39, 43, 48, 73, 93, 135, 180, 187, 204, 224, 237, 247, 270, 301, 302, 352, 366, 401, 410, 426, 466, 495, 525, 538, 575, 590, 600, 614, 629, 658, 700, 712, 746, 761, 775, 778, 795, 839, 858, 858, 890, 909, 921, 926, 939, 960, 968, 983, 987, 998, 1004, 1017, 1030, 1037, 1044, 1051, 1063, 1083, 1112, 1121, 1139, 1152, 1157, 1166, 1172, 1185, 1200, 1203, 1213, 1219, 1251, 1269, 1300, 1303, 1315, 1332, 1341, 1347, 1351, 1354, 1379, 1396, 1401, 1412, 1414, 1466, 1487, 1490, 1498, 1503, 1506, 1510, 1533, 1611, 1632, 1639, 1653, 1822, 2999, 3020, 3034, 3034, 3055, 3055, 3095, 3107, 3108, 3112, 3116, 3119, 3169, 3170, 3185, 3194, 3206, 3214, 3236
Zero-point energy: 214.0 kcal/mol
Entropy at 298.15 K (vibrations below 60 cm^-1 counted as 60): 617.8 J/(mol K)
Rotational constants (GHz): 0.730, 0.090, 0.086

42
C[C@H](c1ccccc1)[C@H]1CC[C@@H](C(=O)Oc2cc(F)cnn2)C1 C18H19FN2O2
C -0.852 2.968 1.804
C -0.833 1.444 1.686
C -0.993 0.788 3.038
C -2.082 -0.039 3.303
C -2.230 -0.656 4.542
C -1.283 -0.455 5.538
C -0.190 0.369 5.287
C -0.049 0.985 4.050
C 0.432 0.955 0.979
C 0.515 -0.559 0.797
C 1.638 -0.724 -0.220
C 1.399 0.436 -1.226
C 0.656 -0.121 -2.405
O -0.526 -0.131 -2.592
O 1.543 -0.700 -3.287
C 0.971 -1.479 -4.266
C 0.832 -0.951 -5.547
C 0.308 -1.823 -6.461
F 0.122 -1.455 -7.725
C -0.035 -3.111 -6.062
N 0.134 -3.529 -4.815
N 0.646 -2.702 -3.902
C 0.577 1.488 -0.457
H -1.752 3.305 2.316
H 0.009 3.322 2.373
H -0.823 3.436 0.821
H -1.683 1.135 1.070
H -2.821 -0.204 2.529
H -3.083 -1.295 4.726
H -1.393 -0.935 6.500
H 0.553 0.531 6.056
H 0.807 1.623 3.870
H 1.302 1.274 1.564
H -0.428 -0.926 0.380
H 0.701 -1.092 1.727
H 2.602 -0.574 0.265
H 1.658 -1.700 -0.705
H 2.348 0.821 -1.593
H 1.117 0.060 -5.789
H -0.451 -3.821 -6.762
H 1.050 2.467 -0.494
H -0.411 1.574 -0.913

**C[C@H](c1ccccc1)[C@@H]1CC[C@H](C(=O)Oc2cc(F)cnn2)C1, C18H19FN2O2**

Harmonic vibrations (cm^-1): 8, 14, 19, 35, 45, 46, 75, 87, 141, 180, 193, 219, 229, 233, 242, 275, 296, 314, 330, 356, 400, 411, 439, 466, 482, 525, 542, 576, 587, 600, 620, 629, 659, 696, 712, 746, 763, 774, 780, 792, 840, 858, 859, 888, 903, 921, 926, 940, 960, 972, 983, 987, 997, 1004, 1016, 1029, 1035, 1046, 1050, 1060, 1088, 1111, 1129, 1138, 1156, 1159, 1171, 1172, 1179, 1200, 1214, 1215, 1217, 1246, 1278, 1296, 1303, 1317, 1333, 1345, 1346, 1351, 1353, 1379, 1397, 1401, 1412, 1419, 1459, 1487, 1490, 1498, 1503, 1506, 1511, 1532, 1611, 1631, 1642, 1652, 1813, 3000, 3018, 3031, 3034, 3057, 3060, 3097, 3105, 3109, 3113, 3120, 3121, 3168, 3169, 3184, 3193, 3206, 3212, 3242
Zero-point energy: 214.0 kcal/mol
Entropy at 298.15 K (vibrations below 60 cm^-1 counted as 60): 617.6 J/(mol K)
Rotational constants (GHz): 0.577, 0.100, 0.091

42
C[C@H](c1ccccc1)[C@@H]1CC[C@H](C(=O)Oc2cc(F)cnn2)C1 C18H19FN2O2
C 1.351 -3.099 1.780
C 0.942 -1.638 1.593
C 0.643 -0.979 2.919
C -0.393 -1.440 3.736
C -0.674 -0.823 4.949
C 0.080 0.268 5.370
C 1.114 0.735 4.569
C 1.389 0.115 3.354
C -0.236 -1.499 0.628
C 0.031 -2.003 -0.790
C -1.120 -1.407 -1.591
C -1.278 0.024 -1.007
C -0.546 0.980 -1.905
O 0.577 1.381 -1.786
O -1.341 1.309 -2.977
C -0.763 2.052 -3.978
C -0.303 3.345 -3.725
C 0.183 3.993 -4.824
F 0.654 5.234 -4.731
C 0.185 3.350 -6.060
N -0.274 2.117 -6.208
N -0.753 1.455 -5.151
C -0.663 -0.039 0.404
H 0.519 -3.687 2.169
H 2.177 -3.180 2.486
H 1.665 -3.541 0.835
H 1.784 -1.100 1.145
H -0.988 -2.288 3.422
H -1.480 -1.194 5.566
H -0.138 0.748 6.314
H 1.706 1.583 4.886
H 2.194 0.486 2.731
H -1.086 -2.061 1.034
H 0.985 -1.599 -1.142
H 0.073 -3.088 -0.867
H -2.035 -1.966 -1.397
H -0.959 -1.404 -2.668
H -2.325 0.318 -1.006
H -0.325 3.788 -2.743
H 0.564 3.840 -6.944
H -1.355 0.311 1.167
H 0.219 0.603 0.441

**C[C@H](c1ccccc1)[C@@H]1CC[C@@H](C(=O)Oc2cc(F)cnn2)C1, C18H19FN2O2**

Harmonic vibrations (cm^-1): 8, 13, 19, 37, 49, 58, 69, 88, 120, 166, 197, 219, 234, 242, 245, 282, 288, 309, 332, 354, 408, 411, 430, 465, 480, 525, 536, 582, 592, 600, 620, 629, 668, 692, 713, 743, 772, 776, 783, 794, 831, 859, 863, 886, 904, 920, 927, 939, 958, 963, 985, 988, 997, 1005, 1012, 1017, 1036, 1041, 1055, 1069, 1104, 1109, 1132, 1136, 1144, 1162, 1172, 1175, 1183, 1200, 1208, 1216, 1228, 1240, 1266, 1291, 1304, 1318, 1334, 1339, 1347, 1351, 1354, 1379, 1396, 1402, 1414, 1420, 1458, 1487, 1490, 1496, 1503, 1507, 1514, 1532, 1611, 1631, 1643, 1652, 1813, 3003, 3016, 3029, 3037, 3040, 3077, 3102, 3106, 3108, 3112, 3121, 3130, 3167, 3170, 3185, 3193, 3207, 3212, 3232
Zero-point energy: 214.0 kcal/mol
Entropy at 298.15 K (vibrations below 60 cm^-1 counted as 60): 618.1 J/(mol K)
Rotational constants (GHz): 0.348, 0.167, 0.128

42
C[C@H](c1ccccc1)[C@@H]1CC[C@@H](C(=O)Oc2cc(F)cnn2)C1 C18H19FN2O2
C -2.844 -0.073 2.438
C -1.367 -0.366 2.185
C -0.522 0.884 2.276
C 0.563 0.952 3.147
C 1.372 2.085 3.200
C 1.102 3.172 2.378
C 0.017 3.120 1.508
C -0.786 1.987 1.458
C -1.150 -1.050 0.834
C -1.889 -2.375 0.639
C -1.178 -3.050 -0.549
C 0.205 -2.375 -0.660
C 0.316 -1.503 -1.879
O -0.578 -1.049 -2.535
O 1.637 -1.221 -2.127
C 1.913 -0.310 -3.117
C 1.417 0.992 -3.033
C 1.835 1.818 -4.037
F 1.444 3.088 -4.083
C 2.688 1.327 -5.023
N 3.111 0.073 -5.022
N 2.716 -0.761 -4.056
C 0.299 -1.455 0.577
H -2.976 0.454 3.382
H -3.260 0.549 1.645
H -3.423 -0.995 2.477
H -1.016 -1.057 2.959
H 0.781 0.107 3.788
H 2.210 2.115 3.881
H 1.727 4.052 2.417
H -0.205 3.965 0.870
H -1.626 1.962 0.776
H -1.464 -0.359 0.042
H -2.955 -2.249 0.462
H -1.773 -2.977 1.545
H -1.073 -4.122 -0.399
H -1.736 -2.896 -1.470
H 1.031 -3.082 -0.688
H 0.758 1.316 -2.243
H 3.034 1.958 -5.828
H 0.666 -2.037 1.427
H 0.978 -0.615 0.437

**CC(C)(C)c1[nH]nnc1C#Cc1ccc(NN)cc1, C14H17N5**

Harmonic vibrations (cm^-1): 10, 26, 32, 49, 88, 104, 141, 146, 204, 219, 229, 241, 259, 286, 310, 325, 328, 337, 348, 390, 415, 419, 447, 455, 495, 521, 533, 547, 571, 595, 614, 651, 664, 717, 731, 755, 802, 828, 842, 847, 862, 944, 950, 958, 958, 969, 974, 1015, 1030, 1050, 1060, 1082, 1121, 1127, 1173, 1196, 1208, 1240, 1249, 1264, 1277, 1299, 1316, 1333, 1340, 1349, 1374, 1402, 1403, 1432, 1437, 1486, 1495, 1497, 1503, 1509, 1511, 1516, 1529, 1555, 1607, 1621, 1663, 1694, 2288, 3025, 3031, 3034, 3098, 3109, 3111, 3116, 3122, 3125, 3173, 3195, 3196, 3210, 3450, 3564, 3602, 3667
Zero-point energy: 186.2 kcal/mol
Entropy at 298.15 K (vibrations below 60 cm^-1 counted as 60): 572.3 J/(mol K)
Rotational constants (GHz): 0.959, 0.138, 0.124

36
CC(C)(C)c1[nH]nnc1C#Cc1ccc(NN)cc1 C14H17N5
C 2.608 -3.957 1.349
C 1.812 -2.708 0.973
C 2.133 -2.316 -0.473
C 0.314 -2.999 1.107
C 2.171 -1.563 1.879
N 3.070 -1.625 2.884
N 3.201 -0.453 3.529
N 2.394 0.387 2.961
C 1.737 -0.251 1.939
C 0.788 0.406 1.119
C -0.021 0.959 0.407
C -0.961 1.632 -0.427
C -1.867 0.915 -1.221
C -2.776 1.574 -2.026
C -2.810 2.974 -2.068
N -3.707 3.602 -2.930
N -4.092 4.936 -2.697
C -1.909 3.694 -1.281
C -0.998 3.027 -0.473
H 2.338 -4.774 0.681
H 2.390 -4.279 2.369
H 3.682 -3.792 1.250
H 1.855 -3.129 -1.145
H 3.197 -2.117 -0.594
H 1.582 -1.423 -0.763
H 0.036 -3.813 0.437
H 0.066 -3.292 2.127
H -0.275 -2.120 0.850
H 3.620 -2.412 3.181
H -1.855 -0.165 -1.194
H -3.470 1.007 -2.634
H -4.512 3.042 -3.152
H -4.140 5.122 -1.700
H -3.391 5.547 -3.093
H -1.907 4.773 -1.304
H -0.303 3.592 0.133